Bonds broken and formed (computed, gas phase, 298.15 K, bond dissociation enthalpies in kJ/mol, ±2 kJ/mol)

OCC1CCCC(Cc2ccccc2)C1 + hydrogen peroxide, OO -> OCO + OC1CCCC(Cc2ccccc2)C1: ΔH -245 kJ/mol
  broken: C-C in OCC1CCCC(Cc2ccccc2)C1 360, O-O in hydrogen peroxide, OO 210
  formed: C-O in OCO 413, C-O in OC1CCCC(Cc2ccccc2)C1 402

O=C(CCO)CB(O)O + chlorine, ClCl -> O=C(CB(O)O)C(Cl)CO + hydrogen chloride, Cl: ΔH -108 kJ/mol
  broken: C-H in O=C(CCO)CB(O)O 388, Cl-Cl in chlorine, ClCl 242
  formed: C-Cl in O=C(CB(O)O)C(Cl)CO 307, H-Cl in hydrogen chloride, Cl 431

CC#CC=CC(=O)O + hydrogen fluoride, F -> fluoromethane, CF + C#CC=CC(=O)O: ΔH 81 kJ/mol
  broken: C-C in CC#CC=CC(=O)O 532, F-H in hydrogen fluoride, F 570
  formed: C-F in fluoromethane, CF 461, C-H in C#CC=CC(=O)O 560

CC(O)C(O)S(C)=O + ammonia, N -> CS(=O)C(N)O + ethanol, CCO: ΔH 45 kJ/mol
  broken: C-C in CC(O)C(O)S(C)=O 355, N-H in ammonia, N 449
  formed: C-N in CS(=O)C(N)O 363, C-H in ethanol, CCO 396